## Calculated conformers (gas phase, atoms numbered as in the SMILES, hydrogens last, from a machine-learned potential, ±0.4 kJ/mol)

### C=C(C)[C@@H](Cl)CS

| conformer | shape | relative energy (kJ/mol) |
| --- | --- | --- |
| 1 | C1-C2-C4-Cl5 116°; C2-C4-C6-S7 66°; C4-C6-S7-H16 -59° | 0.00 |
| 2 | C1-C2-C4-Cl5 116°; C2-C4-C6-S7 169°; C4-C6-S7-H16 63° | 2.85 |
| 3 | C1-C2-C4-Cl5 109°; C2-C4-C6-S7 58°; C4-C6-S7-H16 64° | 3.54 |
| 4 | C1-C2-C4-Cl5 114°; C2-C4-C6-S7 59°; C4-C6-S7-H16 165° | 5.82 |
| 5 | C1-C2-C4-Cl5 -113°; C2-C4-C6-S7 170°; C4-C6-S7-H16 62° | 5.92 |

### C=C(C)[C@@H](Cl)C[SiH3]

| conformer | shape | relative energy (kJ/mol) |
| --- | --- | --- |
| 1 | C1-C2-C4-Cl5 115°; C2-C4-C6-Si7 58° | 0.00 |
| 2 | C1-C2-C4-Cl5 114°; C2-C4-C6-Si7 177° | 3.60 |
| 3 | C1-C2-C4-Cl5 -119°; C2-C4-C6-Si7 179° | 5.94 |
| 4 | C1-C2-C4-Cl5 -109°; C2-C4-C6-Si7 65° | 6.37 |
| 5 | C1-C2-C4-Cl5 -9°; C2-C4-C6-Si7 -53° | 9.48 |